## Calculated bond lengths and angles (isolated molecules, atoms numbered as in the SMILES, hydrogens last)

### C[C@H]1C[C@H](/C(=N/O)[P@@](C)CN)[C@H](F)[C@H]1CN

| bond | length (Å) |
| --- | --- |
| C1-C2 | 1.527 |
| C2-C3 | 1.533 |
| C3-C4 | 1.529 |
| C4-C5 | 1.505 |
| C5=N6 | 1.282 |
| N6-O7 | 1.406 |
| C5-P8 | 1.845 |
| P8-C9 | 1.837 |
| P8-C10 | 1.849 |
| C10-N11 | 1.461 |
| C4-C12 | 1.534 |
| C12-F13 | 1.401 |
| C12-C14 | 1.536 |
| C14-C15 | 1.527 |
| C15-N16 | 1.459 |
| C14-C2 | 1.552 |

| angle | value (degrees) |
| --- | --- |
| C1-C2-C3 | 111.6 |
| C1-C2-C14 | 114.5 |
| C3-C2-C14 | 103.0 |
| C2-C3-C4 | 102.7 |
| C3-C4-C5 | 117.2 |
| C3-C4-C12 | 102.7 |
| C5-C4-C12 | 114.0 |
| C4-C5-N6 | 115.4 |
| C4-C5-P8 | 123.0 |
| N6-C5-P8 | 121.5 |
| C5-N6-O7 | 111.4 |
| C5-P8-C9 | 102.0 |
| C5-P8-C10 | 100.2 |
| C9-P8-C10 | 99.2 |

### C[C@H]1C[C@H](/C(=N\O)[P@@](C)CN)[C@H](F)[C@H]1CN

| bond | length (Å) |
| --- | --- |
| C1-C2 | 1.526 |
| C2-C3 | 1.533 |
| C3-C4 | 1.533 |
| C4-C5 | 1.506 |
| C5=N6 | 1.281 |
| N6-O7 | 1.412 |
| C5-P8 | 1.838 |
| P8-C9 | 1.831 |
| P8-C10 | 1.859 |
| C10-N11 | 1.463 |
| C4-C12 | 1.548 |
| C12-F13 | 1.397 |
| C12-C14 | 1.527 |
| C14-C15 | 1.522 |
| C15-N16 | 1.460 |
| C14-C2 | 1.538 |

| angle | value (degrees) |
| --- | --- |
| C1-C2-C3 | 112.4 |
| C1-C2-C14 | 113.8 |
| C3-C2-C14 | 101.3 |
| C2-C3-C4 | 103.6 |
| C3-C4-C5 | 117.2 |
| C3-C4-C12 | 104.9 |
| C5-C4-C12 | 112.9 |
| C4-C5-N6 | 122.2 |
| C4-C5-P8 | 122.0 |
| N6-C5-P8 | 115.7 |
| C5-N6-O7 | 111.6 |
| C5-P8-C9 | 100.4 |
| C5-P8-C10 | 100.6 |
| C9-P8-C10 | 97.6 |